Bonds broken and formed, computed (isolated molecules, 298.15 K, bond dissociation enthalpies in kJ/mol, ±2 kJ/mol)

COOC1CC(O)CO1 + N -> CN + OOC1CC(O)CO1: ΔH 13.7 kJ/mol
  broken: C-O in COOC1CC(O)CO1 290.1, N-H in N 448.6
  formed: C-N in CN 352.4, O-H in OOC1CC(O)CO1 372.6

CS(=O)(=O)C1CCOC1 + Cl -> CS(=O)(=O)C1COC(Cl)C1 + [H][H]: ΔH 43.7 kJ/mol
  broken: C-H in CS(=O)(=O)C1CCOC1 394.4, Cl-H in Cl 431.1
  formed: C-Cl in CS(=O)(=O)C1COC(Cl)C1 346.4, H-H in [H][H] 435.4

CSC1CC(C=O)CO1 + Cl -> CCl + O=CC1COC(S)C1: ΔH 28.8 kJ/mol
  broken: C-S in CSC1CC(C=O)CO1 315.5, Cl-H in Cl 431.1
  formed: C-Cl in CCl 349.7, S-H in O=CC1COC(S)C1 368.1

CSC1CC(CN)CO1 + CCl -> C + CSC1CC(CN)C(Cl)O1: ΔH -40.1 kJ/mol
  broken: H-C in CSC1CC(CN)CO1 397.9, C-Cl in CCl 349.7
  formed: H-C in C 438.0, C-Cl in CSC1CC(CN)C(Cl)O1 349.7